Electron affinities of radicals (calculated, gas phase, 298.15 K, ±0.5 kcal/mol)

radical,anion,electron affinity (kcal/mol)
C=COC(=O)[CH]C1CC1,C=COC(=O)[CH-]C1CC1,43.0
C=COC(=O)[CH]C(=C)C,C=COC(=O)[CH-]C(=C)C,47.3
C=COC(=O)[CH]C1CO1,C=COC(=O)[CH-]C1CO1,54.2